A distorted molecule: calculated positions (Å) and forces (eV/Å, ±0.009); atoms in the order of the SMILES, hydrogens last

## O=C(O)C[C@@H]1CC[C@H](c2ccncc2)C1=O

Energy above the relaxed shape: 9.116 eV

atom	x (Å)	y (Å)	z (Å)	Fx (eV/Å)	Fy (eV/Å)	Fz (eV/Å)
O1	-0.634	3.074	-2.977	-4.341	-0.801	5.529
C2	-1.529	2.803	-1.993	5.396	-1.855	-5.235
O3	-2.800	2.930	-2.230	-0.904	-0.292	2.137
C4	-1.174	1.865	-0.731	-15.168	7.892	-0.659
C5	0.048	1.530	-0.713	14.030	-1.921	1.092
C6	0.544	0.425	-1.608	0.497	-3.646	-0.744
C7	1.890	-0.280	-0.880	-2.145	0.584	0.979
C8	1.515	-0.159	0.754	-0.576	1.208	-6.351
C9	0.753	-1.340	1.129	-2.335	-0.652	7.500
C10	0.354	-1.420	2.547	4.414	5.470	-0.828
C11	-0.327	-2.465	3.138	1.970	3.849	0.009
N12	-0.671	-3.390	2.450	-2.780	-7.874	-7.736
C13	-0.373	-3.395	0.869	-9.850	-13.283	11.097
C14	0.195	-2.463	0.508	10.504	13.764	-12.619
C15	0.517	1.182	0.644	1.303	-4.299	4.548
O16	0.215	1.519	1.777	-0.699	1.523	-1.851
H17	-2.935	3.333	-3.061	0.004	0.856	-1.620
H18	-2.104	1.144	-0.630	2.354	0.798	-0.402
H19	-1.518	2.697	0.072	1.134	-1.937	-0.909
H20	0.919	2.383	-0.758	-2.258	-0.917	-0.732
H21	-0.290	-0.376	-1.628	1.183	1.050	0.009
H22	0.739	0.663	-2.698	-0.157	0.151	1.494
H23	2.636	0.450	-1.040	1.203	0.588	-0.278
H24	2.248	-1.285	-1.286	-0.885	1.393	0.612
H25	2.342	0.166	1.351	0.302	-0.367	0.492
H26	0.843	-0.534	3.215	-1.501	-2.189	-1.453
H27	-0.587	-2.607	4.109	-0.306	0.602	3.177
H28	-0.838	-4.227	0.344	0.409	0.271	0.393
H29	0.480	-2.477	-0.682	-0.797	0.033	2.346